Reaction enthalpies from bond strengths, computed (gas phase, 298.15 K, bond dissociation enthalpies in kJ/mol, ±2 kJ/mol)

CC(=O)c1sncc1C + N -> CC(N)=O + Cc1cnsc1
Broken: C-C in CC(=O)c1sncc1C 425, N-H in N 449
Formed: C-N in CC(N)=O 410, C-H in Cc1cnsc1 489
ΔH = 874 - 899 = -25 kJ/mol